Computed isomers (isolated molecules, 298.15 K)

C14H11ClN2 (±1.1 kJ/mol):

isomer                         ΔH relative to the lowest isomer listed (kJ/mol)
Clc1ccc(/N=C\C=C\c2ccncc2)cc1  11
Clc1ccc(/N=C\C=C/c2ccncc2)cc1  23
Clc1ccc(/N=C/C=C/c2ccncc2)cc1  0
Clc1ccc(/N=C/C=C\c2ccncc2)cc1  12

C9H10O2S2 (±1 kJ/mol):

isomer                             ΔH relative to the lowest isomer listed (kJ/mol)
C[S@@](=O)[C@@H](C=O)/C=C\c1cccs1  7
C[S@@](=O)[C@H](C=O)/C=C\c1cccs1   10
C[S@@](=O)[C@H](C=O)/C=C/c1cccs1   1
C[S@@](=O)[C@@H](C=O)/C=C/c1cccs1  0

C7H11NO2 (±0.8 kJ/mol):

isomer            ΔH relative to the lowest isomer listed (kJ/mol)
C#CCC/N=C(\CO)OC  0
C#CCC/N=C(/CO)OC  4

C14H13NO2S (±1.2 kJ/mol):

isomer                             ΔH relative to the lowest isomer listed (kJ/mol)
CS(=O)(=O)c1cccc(/C=C/c2ccncc2)c1  0
CS(=O)(=O)c1cccc(/C=C\c2ccncc2)c1  9

C12H13NO2 (±1 kJ/mol):

isomer                               ΔH relative to the lowest isomer listed (kJ/mol)
NC(=O)[C@@H]1CC[C@@H](c2ccccc2)C1=O  1
NC(=O)[C@@H]1CC[C@H](c2ccccc2)C1=O   0

C12H14O4 (±3 kJ/mol):

isomer                          ΔH relative to the lowest isomer listed (kJ/mol)
O=C(O)CCOC(=O)CCc1ccccc1        0
COC(=O)COC(=O)CCc1ccccc1        56
COC(=O)COC(=O)Cc1ccc(C)cc1      55
O=C(CCO)OC(=O)CCc1ccccc1        55
COc1ccc(CC(=O)OCC(C)=O)cc1      119
CC(=O)OCOC(=O)CCc1ccccc1        29
CC(=O)OCC(=O)OCCc1ccccc1        44
COCC(=O)OC(=O)CCc1ccccc1        108
O=C(CCCO)OC(=O)Cc1ccccc1        62
COc1ccc(COC(=O)C[C@@H]2CO2)cc1  240
O=C(Cc1ccco1)OC(=O)CC1CCC1      190
C[C@@H](COc1ccccc1)OC(=O)CC=O   136

C16H23N5O2 (±4 kJ/mol):

isomer                                                        ΔH relative to the lowest isomer listed (kJ/mol)
NC[C@@H]1CC[C@@H](OC[C@H]2[C@H](N)[C@@H]2/C=C\C=O)c2nncnc2C1  204
CC(C)N1C[C@@H]([C@H](O)c2cccnc2)N[C@H]1N(C)c1ncco1            0

C11H21N3OSSi (±1.1 kJ/mol):

isomer                                         ΔH relative to the lowest isomer listed (kJ/mol)
C[Si](C)(C)[C@@H]1C[C@H](CCc2ncsn2)[C@@H]1NO   19
C[Si](C)(C)[C@@H]1C[C@@H](CCc2ncsn2)[C@H]1NO   7
C[Si](C)(C)[C@@H]1C[C@@H](CCc2ncsn2)[C@@H]1NO  0
C[Si](C)(C)[C@@H]1C[C@H](CCc2ncsn2)[C@H]1NO    3